Conformers, calculated (isolated molecules, atoms numbered as in the SMILES, hydrogens last, ±0.4 kJ/mol):

[SiH3]COCOCc1ccccc1:

conformer: shape, energy above the lowest (kJ/mol)
1: Si1-C2-O3-C4 177°; C2-O3-C4-O5 -66°; O3-C4-O5-C6 -64°; C4-O5-C6-C7 -66°; O5-C6-C7-C8 125°, 0.00
2: Si1-C2-O3-C4 -176°; C2-O3-C4-O5 65°; O3-C4-O5-C6 66°; C4-O5-C6-C7 -180°; O5-C6-C7-C8 -39°, 2.68
3: Si1-C2-O3-C4 90°; C2-O3-C4-O5 68°; O3-C4-O5-C6 66°; C4-O5-C6-C7 69°; O5-C6-C7-C8 -128°, 6.04
4: Si1-C2-O3-C4 86°; C2-O3-C4-O5 65°; O3-C4-O5-C6 65°; C4-O5-C6-C7 178°; O5-C6-C7-C8 -40°, 8.82
5: Si1-C2-O3-C4 -85°; C2-O3-C4-O5 -65°; O3-C4-O5-C6 -65°; C4-O5-C6-C7 -179°; O5-C6-C7-C8 140°, 10.00

C#C[C@@H]1C(=O)OC[C@@H]1CN:

1: C7-C8-C9-N10 66°; C8-C9-N10-H18 -167°, 0.00
2: C7-C8-C9-N10 -179°; C8-C9-N10-H18 -168°, 0.06
3: C7-C8-C9-N10 -60°; C8-C9-N10-H18 54°, 0.87
4: C7-C8-C9-N10 178°; C8-C9-N10-H18 168°, 2.99
5: C7-C8-C9-N10 65°; C8-C9-N10-H18 169°, 4.96

19
C#C[C@@H]1C(=O)OC[C@@H]1CN conformer 1, 0.00 kJ/mol
C -1.911 -0.484 2.498
C -1.642 -0.272 1.343
C -1.316 -0.015 -0.050
C -1.273 -1.284 -0.910
O -1.916 -2.280 -0.786
O -0.369 -1.102 -1.897
C 0.236 0.201 -1.797
C 0.043 0.630 -0.347
C 1.161 0.096 0.540
N 2.425 0.720 0.155
H -2.155 -0.685 3.511
H -2.104 0.606 -0.488
H 1.283 0.107 -2.065
H -0.271 0.868 -2.495
H -0.001 1.716 -0.261
H 1.253 -0.981 0.389
H 0.892 0.250 1.588
H 3.202 0.235 0.581
H 2.462 1.673 0.491

19
C#C[C@@H]1C(=O)OC[C@@H]1CN conformer 2, 0.06 kJ/mol
C 0.344 2.475 1.034
C -0.156 1.381 0.963
C -0.737 0.044 0.857
C -0.361 -0.773 2.100
O -0.865 -0.730 3.179
O 0.666 -1.600 1.796
C 1.070 -1.418 0.429
C -0.130 -0.799 -0.276
C 0.217 -0.054 -1.548
N -0.990 0.526 -2.128
H 0.774 3.443 1.116
H -1.820 0.116 0.801
H 1.350 -2.391 0.038
H 1.935 -0.752 0.409
H -0.851 -1.583 -0.514
H 0.996 0.684 -1.329
H 0.632 -0.764 -2.265
H -0.806 0.853 -3.067
H -1.267 1.341 -1.594

19
C#C[C@@H]1C(=O)OC[C@@H]1CN conformer 3, 0.87 kJ/mol
C -2.421 0.673 1.650
C -1.405 0.882 1.039
C -0.171 1.110 0.307
C -0.366 1.211 -1.207
O -1.310 1.623 -1.808
O 0.758 0.766 -1.816
C 1.702 0.276 -0.849
C 0.914 0.031 0.439
C 0.352 -1.391 0.528
N -0.567 -1.808 -0.518
H -3.323 0.501 2.183
H 0.250 2.075 0.607
H 2.144 -0.631 -1.257
H 2.481 1.027 -0.720
H 1.543 0.213 1.310
H 1.197 -2.083 0.541
H -0.161 -1.502 1.483
H -0.181 -1.679 -1.443
H -1.436 -1.293 -0.470

19
C#C[C@@H]1C(=O)OC[C@@H]1CN conformer 4, 2.99 kJ/mol
C -0.698 -0.353 2.682
C -0.564 -0.688 1.533
C -0.352 -1.090 0.144
C 0.776 -2.128 0.101
O 0.701 -3.303 0.289
O 1.940 -1.504 -0.204
C 1.717 -0.097 -0.394
C 0.236 0.031 -0.724
C -0.336 1.415 -0.512
N -1.741 1.430 -0.907
H -0.832 -0.076 3.698
H -1.263 -1.520 -0.262
H 2.376 0.235 -1.190
H 1.965 0.426 0.532
H 0.091 -0.264 -1.768
H -0.279 1.662 0.548
H 0.283 2.141 -1.053
H -2.190 2.281 -0.598
H -1.829 1.402 -1.914

CC(C)NC(=O)NCCO:

1: C1-C2-N4-C5 -74°; C2-N4-C5-O6 -8°; N4-C5-N7-C8 179°; C5-N7-C8-C9 -69°; N7-C8-C9-O10 82°; hydrogen bond O10-H···O6 1.85 Å, 0.00
2: C1-C2-N4-C5 73°; C2-N4-C5-O6 13°; N4-C5-N7-C8 -168°; C5-N7-C8-C9 -86°; N7-C8-C9-O10 -60°, 5.25
3: C1-C2-N4-C5 -73°; C2-N4-C5-O6 -11°; N4-C5-N7-C8 166°; C5-N7-C8-C9 -83°; N7-C8-C9-O10 -59°, 6.19
4: C1-C2-N4-C5 158°; C2-N4-C5-O6 9°; N4-C5-N7-C8 -168°; C5-N7-C8-C9 179°; N7-C8-C9-O10 -57°, 7.56
5: C1-C2-N4-C5 74°; C2-N4-C5-O6 12°; N4-C5-N7-C8 170°; C5-N7-C8-C9 166°; N7-C8-C9-O10 59°, 8.24

Clc1cnc(Cc2ccccc2)cn1:

1: N4-C5-C6-C7 -87°; C5-C6-C7-C8 -103°, 0.00
2: N4-C5-C6-C7 78°; C5-C6-C7-C8 98°, 0.10
3: N4-C5-C6-C7 96°; C5-C6-C7-C8 108°, 0.20
4: N4-C5-C6-C7 -75°; C5-C6-C7-C8 85°, 0.29
5: N4-C5-C6-C7 115°; C5-C6-C7-C8 113°, 0.99

O=C[C@@H](O)[C@@H](O)[SiH3]:

1: O1-C2-C3-O4 4°; C2-C3-O4-H10 -8°; C2-C3-C5-O6 -61°; C3-C5-O6-H12 -52°; hydrogen bond O4-H···O1 2.03 Å, 0.00
2: O1-C2-C3-O4 0°; C2-C3-O4-H10 0°; C2-C3-C5-O6 68°; C3-C5-O6-H12 174°; hydrogen bond O4-H···O1 2.03 Å, 5.72
3: O1-C2-C3-O4 3°; C2-C3-O4-H10 -6°; C2-C3-C5-O6 169°; C3-C5-O6-H12 59°; hydrogen bond O4-H···O1 2.06 Å, 5.74
4: O1-C2-C3-O4 -137°; C2-C3-O4-H10 85°; C2-C3-C5-O6 -68°; C3-C5-O6-H12 84°; hydrogen bond O4-H···O6 2.22 Å, 7.68
5: O1-C2-C3-O4 2°; C2-C3-O4-H10 -3°; C2-C3-C5-O6 65°; C3-C5-O6-H12 80°; hydrogen bond O4-H···O1 2.02 Å, 9.08

15
O=C[C@@H](O)[C@@H](O)[SiH3] conformer 1, 0.00 kJ/mol
O -2.384 0.732 -1.134
C -1.204 0.476 -1.106
C -0.318 0.963 0.016
O -1.099 1.625 0.979
C 0.426 -0.181 0.698
O -0.505 -1.096 1.262
Si 1.625 -1.184 -0.367
H -0.725 -0.107 -1.906
H 0.418 1.648 -0.427
H -1.984 1.706 0.597
H 1.024 0.289 1.490
H -1.103 -0.576 1.810
H 2.541 -0.245 -1.046
H 2.390 -2.081 0.513
H 0.896 -1.969 -1.379

15
O=C[C@@H](O)[C@@H](O)[SiH3] conformer 2, 5.72 kJ/mol
O -1.730 2.498 0.176
C -1.704 1.290 0.234
C -0.635 0.501 -0.481
O 0.231 1.363 -1.165
C 0.160 -0.340 0.518
O -0.748 -1.344 0.988
Si 1.686 -1.102 -0.314
H -2.435 0.719 0.820
H -1.129 -0.188 -1.176
H -0.092 2.259 -0.994
H 0.470 0.312 1.345
H -0.268 -1.959 1.546
H 2.801 -0.150 -0.426
H 2.090 -2.226 0.564
H 1.302 -1.633 -1.634

15
O=C[C@@H](O)[C@@H](O)[SiH3] conformer 3, 5.74 kJ/mol
O 2.277 -1.399 0.056
C 1.555 -0.817 -0.717
C 0.054 -0.887 -0.599
O -0.317 -1.636 0.530
C -0.587 0.493 -0.530
O -2.004 0.374 -0.676
Si -0.207 1.456 1.064
H 1.961 -0.224 -1.551
H -0.316 -1.375 -1.512
H 0.500 -1.998 0.900
H -0.255 1.074 -1.395
H -2.312 -0.196 0.035
H 1.228 1.348 1.401
H -0.549 2.871 0.835
H -1.030 0.917 2.160

15
O=C[C@@H](O)[C@@H](O)[SiH3] conformer 4, 7.68 kJ/mol
O 1.459 -1.358 -0.171
C 0.578 -1.511 0.643
C -0.603 -0.569 0.780
O -0.829 -0.343 2.157
C -0.373 0.733 0.028
O 0.670 1.466 0.691
Si -0.057 0.561 -1.842
H 0.601 -2.342 1.367
H -1.488 -1.078 0.388
H -0.228 0.369 2.406
H -1.271 1.336 0.167
H 1.512 1.129 0.370
H -0.831 1.606 -2.542
H -0.514 -0.758 -2.323
H 1.375 0.760 -2.119

O=C[C@@H](O)[C@H](O)[SiH3]:

1: O1-C2-C3-O4 6°; C2-C3-O4-H10 -10°; C2-C3-C5-O6 -54°; C3-C5-O6-H12 -58°; hydrogen bond O4-H···O1 2.04 Å, 0.00
2: O1-C2-C3-O4 -6°; C2-C3-O4-H10 9°; C2-C3-C5-O6 -173°; C3-C5-O6-H12 46°; hydrogen bond O4-H···O1 2.04 Å; hydrogen bond O6-H···O4 2.19 Å, 4.48
3: O1-C2-C3-O4 -134°; C2-C3-O4-H10 81°; C2-C3-C5-O6 -61°; C3-C5-O6-H12 75°; hydrogen bond O6-H···O1 2.30 Å, 6.42
4: O1-C2-C3-O4 5°; C2-C3-O4-H10 -8°; C2-C3-C5-O6 56°; C3-C5-O6-H12 178°; hydrogen bond O4-H···O1 2.02 Å, 10.55
5: O1-C2-C3-O4 -164°; C2-C3-O4-H10 171°; C2-C3-C5-O6 -179°; C3-C5-O6-H12 -172°, 11.08

15
O=C[C@@H](O)[C@H](O)[SiH3] conformer 1, 0.00 kJ/mol
O 1.457 2.497 -0.724
C 1.488 1.292 -0.780
C 0.767 0.435 0.234
O 0.008 1.250 1.090
C -0.149 -0.557 -0.468
O -1.029 0.136 -1.356
Si -1.144 -1.644 0.727
H 2.045 0.763 -1.568
H 1.531 -0.121 0.795
H 0.279 2.160 0.906
H 0.467 -1.202 -1.101
H -1.518 0.769 -0.820
H -1.743 -2.749 -0.043
H -2.209 -0.834 1.342
H -0.250 -2.195 1.766

15
O=C[C@@H](O)[C@H](O)[SiH3] conformer 2, 4.48 kJ/mol
O 1.181 1.083 -2.319
C 1.208 0.504 -1.259
C 0.296 0.902 -0.127
O -0.411 2.071 -0.463
C -0.708 -0.213 0.193
O -1.645 0.279 1.143
Si 0.019 -1.776 0.973
H 1.887 -0.345 -1.088
H 0.903 1.099 0.763
H -0.224 2.240 -1.397
H -1.221 -0.470 -0.744
H -1.918 1.148 0.828
H 0.932 -2.426 0.008
H 0.780 -1.402 2.179
H -1.078 -2.694 1.311

15
O=C[C@@H](O)[C@H](O)[SiH3] conformer 3, 6.42 kJ/mol
O 2.305 -1.333 -0.343
C 2.102 -0.327 0.295
C 0.715 0.215 0.603
O 0.720 1.608 0.350
C -0.358 -0.504 -0.194
O -0.121 -0.301 -1.593
Si -2.105 0.133 0.158
H 2.933 0.293 0.670
H 0.539 0.091 1.676
H 0.612 1.707 -0.603
H -0.311 -1.571 0.049
H 0.622 -0.863 -1.834
H -2.299 0.166 1.622
H -2.278 1.481 -0.407
H -3.077 -0.793 -0.448

15
O=C[C@@H](O)[C@H](O)[SiH3] conformer 4, 10.55 kJ/mol
O -2.547 -0.646 -0.273
C -1.594 -0.143 -0.825
C -0.737 0.874 -0.105
O -1.148 0.999 1.228
C 0.747 0.513 -0.134
O 1.086 0.368 -1.520
Si 1.159 -1.048 0.864
H -1.328 -0.380 -1.862
H -0.867 1.819 -0.650
H -1.967 0.487 1.301
H 1.281 1.365 0.301
H 2.021 0.164 -1.588
H 2.505 -1.461 0.406
H 0.193 -2.116 0.544
H 1.195 -0.794 2.313